## Bond dissociation enthalpy by substituent (calculated, gas phase, 298.15 K, from a machine-learned potential, ±2 kJ/mol)

| substituent | molecule | product | bond dissociation enthalpy (kJ/mol) |
| --- | --- | --- | --- |
| phosphono | O=P(O)(O)CCc1ccccc1 | O=P(O)(O)C[CH]c1ccccc1 + [H] | 371 |
| phenyl | c1ccc(CCc2ccccc2)cc1 | [CH](Cc1ccccc1)c1ccccc1 + [H] | 374 |
| acetyl | CC(=O)CCc1ccccc1 | CC(=O)C[CH]c1ccccc1 + [H] | 370 |
| ethyl | CCCCc1ccccc1 | CCC[CH]c1ccccc1 + [H] | 368 |
| aminomethyl | NCCCc1ccccc1 | NCC[CH]c1ccccc1 + [H] | 370 |
| cyanomethyl | N#CCCCc1ccccc1 | N#CCC[CH]c1ccccc1 + [H] | 375 |
| H | CCc1ccccc1 | C[CH]c1ccccc1 + [H] | 366 |
| dimethylphosphoryl | CP(C)(=O)CCc1ccccc1 | CP(C)(=O)C[CH]c1ccccc1 + [H] | 367 |
| silyl | [SiH3]CCc1ccccc1 | [SiH3]C[CH]c1ccccc1 + [H] | 358 |
| methylsulfonyl | CS(=O)(=O)CCc1ccccc1 | CS(=O)(=O)C[CH]c1ccccc1 + [H] | 367 |
| peroxycarboxy | O=C(CCc1ccccc1)OO | O=C(C[CH]c1ccccc1)OO + [H] | 374 |
| dimethylamino | CN(C)CCc1ccccc1 | CN(C)C[CH]c1ccccc1 + [H] | 368 |

| substituent | molecule | product | bond dissociation enthalpy (kJ/mol) |
| --- | --- | --- | --- |
| amino | N#CC1CCN(N)C(=O)C1 | N#C[C]1CCN(N)C(=O)C1 + [H] | 379 |
| methoxycarbonyl | COC(=O)N1CCC(C#N)CC1=O | COC(=O)N1CC[C](C#N)CC1=O + [H] | 373 |
| isopropyl | CC(C)N1CCC(C#N)CC1=O | CC(C)N1CC[C](C#N)CC1=O + [H] | 375 |
| H | N#CC1CCNC(=O)C1 | N#C[C]1CCNC(=O)C1 + [H] | 378 |
| vinyl | C=CN1CCC(C#N)CC1=O | C=CN1CC[C](C#N)CC1=O + [H] | 379 |
| methoxy | CON1CCC(C#N)CC1=O | CON1CC[C](C#N)CC1=O + [H] | 380 |
| fluoro | N#CC1CCN(F)C(=O)C1 | N#C[C]1CCN(F)C(=O)C1 + [H] | 380 |
| cyano | N#CC1CCN(C#N)C(=O)C1 | N#C[C]1CCN(C#N)C(=O)C1 + [H] | 378 |
| mercapto | N#CC1CCN(S)C(=O)C1 | N#C[C]1CCN(S)C(=O)C1 + [H] | 379 |
| methyl | CN1CCC(C#N)CC1=O | CN1CC[C](C#N)CC1=O + [H] | 378 |
| chloro | N#CC1CCN(Cl)C(=O)C1 | N#C[C]1CCN(Cl)C(=O)C1 + [H] | 380 |
| cyclopropyl | N#CC1CCN(C2CC2)C(=O)C1 | N#C[C]1CCN(C2CC2)C(=O)C1 + [H] | 378 |

| substituent | molecule | product | bond dissociation enthalpy (kJ/mol) |
| --- | --- | --- | --- |
| methoxycarbonyl | COC(=O)c1ccnc(OC(C)=O)n1 | COC(=O)c1c[c]nc(OC(C)=O)n1 + [H] | 453 |
| silyl | CC(=O)Oc1nccc([SiH3])n1 | CC(=O)Oc1n[c]cc([SiH3])n1 + [H] | 447 |
| vinyl | C=Cc1ccnc(OC(C)=O)n1 | C=Cc1c[c]nc(OC(C)=O)n1 + [H] | 451 |
| H | CC(=O)Oc1ncccn1 | CC(=O)Oc1n[c]ccn1 + [H] | 450 |
| carboxy | CC(=O)Oc1nccc(C(=O)O)n1 | CC(=O)Oc1n[c]cc(C(=O)O)n1 + [H] | 455 |
| formyl | CC(=O)Oc1nccc(C=O)n1 | CC(=O)Oc1n[c]cc(C=O)n1 + [H] | 453 |
| tert-butyl | CC(=O)Oc1nccc(C(C)(C)C)n1 | CC(=O)Oc1n[c]cc(C(C)(C)C)n1 + [H] | 450 |
| bromo | CC(=O)Oc1nccc(Br)n1 | CC(=O)Oc1n[c]cc(Br)n1 + [H] | 453 |
| hydroxy | CC(=O)Oc1nccc(O)n1 | CC(=O)Oc1n[c]cc(O)n1 + [H] | 456 |
| fluoro | CC(=O)Oc1nccc(F)n1 | CC(=O)Oc1n[c]cc(F)n1 + [H] | 456 |
| chloro | CC(=O)Oc1nccc(Cl)n1 | CC(=O)Oc1n[c]cc(Cl)n1 + [H] | 454 |
| hydroxymethyl | CC(=O)Oc1nccc(CO)n1 | CC(=O)Oc1n[c]cc(CO)n1 + [H] | 454 |